Calculated conformers (gas phase, atoms numbered as in the SMILES, hydrogens last, from a machine-learned potential, ±0.004 eV):

CC(=O)N[C@@]1(N(C)[C@H]2COCSC2)CCCCO1

| conformer | shape | ΔE (eV) |
| --- | --- | --- |
| 1 | C1-C2-N4-C5 173°; C2-N4-C5-N6 -102°; N4-C5-N6-C7 75°; C5-N6-C8-C9 -49°; N4 on C5 axial; N6 on C5 equatorial; N6 on C8 equatorial | 0.000 |
| 2 | C1-C2-N4-C5 6°; C2-N4-C5-N6 59°; N4-C5-N6-C7 67°; C5-N6-C8-C9 174°; N4 on C5 axial; N6 on C5 equatorial; N6 on C8 axial | 0.041 |
| 3 | C1-C2-N4-C5 172°; C2-N4-C5-N6 -68°; N4-C5-N6-C7 158°; C5-N6-C8-C9 143°; N4 on C5 axial; N6 on C5 equatorial; N6 on C8 axial | 0.044 |
| 4 | C1-C2-N4-C5 -178°; C2-N4-C5-N6 174°; N4-C5-N6-C7 158°; C5-N6-C8-C9 142° | 0.079 |
| 5 | C1-C2-N4-C5 174°; C2-N4-C5-N6 -69°; N4-C5-N6-C7 -59°; C5-N6-C8-C9 -79° | 0.154 |

COc1nsnc1[C@@H](OC(F)(F)F)C(C)C

| conformer | shape | ΔE (eV) |
| --- | --- | --- |
| 1 | C1-O2-C3-N4 2°; N6-C7-C8-O9 -59°; C7-C8-O9-C10 -89°; C8-O9-C10-F11 57°; C7-C8-C14-C15 56° | 0.000 |
| 2 | C1-O2-C3-N4 -3°; N6-C7-C8-O9 127°; C7-C8-O9-C10 -83°; C8-O9-C10-F11 -59°; C7-C8-C14-C15 56° | 0.004 |
| 3 | C1-O2-C3-N4 0°; N6-C7-C8-O9 151°; C7-C8-O9-C10 -85°; C8-O9-C10-F11 -63°; C7-C8-C14-C15 173° | 0.039 |
| 4 | C1-O2-C3-N4 0°; N6-C7-C8-O9 146°; C7-C8-O9-C10 -83°; C8-O9-C10-F11 -63°; C7-C8-C14-C15 64° | 0.043 |